Computed positions (Å), relaxed positions (Å), forces (eV/Å, ±0.009) and work on the way back, half of force times distance (eV), a distorted molecule. Atoms in the order of the SMILES, hydrogens last

CCC/C=C\c1ccncc1

atom x y z x0 y0 z0 Fx Fy Fz work
C1 -1.068 1.675 -2.735 -1.121 1.861 -2.711 -0.227 8.003 6.071 0.823
C2 0.398 1.413 -2.037 0.171 1.405 -2.051 -10.211 -3.565 4.249 1.143
C3 0.154 -0.016 -1.604 0.124 -0.074 -1.661 1.815 -2.951 -3.044 0.145
C4 1.437 -0.568 -0.934 1.394 -0.542 -1.027 -9.068 4.999 -12.720 0.851
C5 1.577 -0.860 0.171 1.594 -0.877 0.255 6.223 -6.038 17.016 0.819
C6 0.732 -0.760 1.307 0.607 -0.846 1.346 -3.560 -2.901 3.337 0.412
C7 0.691 -1.887 2.312 0.599 -1.864 2.301 -2.412 5.456 -1.420 0.182
C8 -0.343 -1.679 3.372 -0.330 -1.832 3.331 3.430 -5.300 -1.075 0.450
N9 -1.221 -0.765 3.463 -1.233 -0.860 3.489 -0.536 1.496 -1.265 -0.084
C10 -1.207 0.194 2.418 -1.210 0.124 2.586 -0.872 -3.234 4.470 0.490
C11 -0.401 0.208 1.391 -0.326 0.178 1.516 3.654 -8.978 3.739 0.505
H12 -1.062 2.951 -3.016 -1.072 2.909 -3.003 0.277 -2.917 0.782 0.065
H13 -1.950 1.837 -1.918 -1.967 1.739 -2.033 1.834 -1.356 -2.151 0.175
H14 -1.302 1.435 -3.671 -1.329 1.273 -3.606 -0.849 -2.407 -3.356 0.097
H15 0.418 1.982 -1.188 0.369 2.005 -1.160 1.030 2.118 1.396 0.019
H16 0.811 1.476 -2.853 1.014 1.571 -2.724 6.341 1.090 -7.247 0.228
H17 -0.241 -0.705 -2.644 -0.049 -0.662 -2.567 1.975 1.701 2.481 0.322
H18 -0.710 -0.287 -1.078 -0.726 -0.254 -1.003 -1.176 0.722 1.449 0.076
H19 2.139 -0.625 -1.546 2.245 -0.635 -1.694 6.051 -0.824 -5.383 0.723
H20 2.644 -1.434 0.488 2.571 -1.255 0.533 -2.564 1.722 -0.764 0.231
H21 1.304 -2.752 2.197 1.306 -2.681 2.236 0.358 -0.303 0.308 -0.004
H22 -0.349 -2.645 4.027 -0.350 -2.623 4.070 -0.408 2.177 -0.376 0.016
H23 -1.960 0.810 2.722 -1.934 0.915 2.730 -1.686 2.524 -0.506 0.109
H24 -0.321 0.998 0.958 -0.349 1.023 0.844 0.585 8.770 -5.988 0.443

Sum of the work: 8.234 eV. Energy above the relaxed shape: 8.608 eV